Computed conformers of CN[C@H]1[C@H](F)[C@]1(NC[C@H]1CCNC[C@H]1OC)N(CN)C(C)=O (isolated molecules, atoms numbered as in the SMILES, hydrogens last, from a machine-learned potential, ±0.1 kcal/mol)

conformer	shape	relative energy (kcal/mol)
1	C1-N2-C3-C4 -162°; C4-C6-N7-C8 -87°; C6-N7-C8-C9 172°; N7-C8-C9-C10 180°; C13-C14-O15-C16 -83°; C8 on C9 equatorial; O15 on C14 axial	0.00
2	C1-N2-C3-C4 80°; C4-C6-N7-C8 -90°; C6-N7-C8-C9 179°; N7-C8-C9-C10 67°; C13-C14-O15-C16 -57°; C8 on C9 equatorial; O15 on C14 axial	1.80
3	C1-N2-C3-C4 -165°; C4-C6-N7-C8 -98°; C6-N7-C8-C9 77°; N7-C8-C9-C10 65°; C13-C14-O15-C16 -75°; C8 on C9 equatorial; O15 on C14 axial	2.53
4	C1-N2-C3-C4 -178°; C4-C6-N7-C8 140°; C6-N7-C8-C9 95°; N7-C8-C9-C10 72°; C13-C14-O15-C16 -59°; C8 on C9 equatorial; O15 on C14 axial	3.63
5	C1-N2-C3-C4 -163°; C4-C6-N7-C8 -76°; C6-N7-C8-C9 176°; N7-C8-C9-C10 167°; C13-C14-O15-C16 -65°; hydrogen bond N7-H···O15 2.08 Å	6.65